# Bonds broken and formed (calculated, gas phase, 298.15 K, bond dissociation enthalpies in kcal/mol, ±0.5 kcal/mol)

CC(N)(O)CCO + chloromethane (CCl) -> methane (C) + NC(O)(CCl)CCO: ΔH -4.4 kcal/mol
  broken: H-C in CC(N)(O)CCO 103.3, C-Cl in chloromethane (CCl) 83.6
  formed: H-C in methane (C) 104.7, C-Cl in NC(O)(CCl)CCO 86.6

CCCCC(C)C + hydrogen chloride (Cl) -> CC(C)CCCCCl + hydrogen ([H][H]): ΔH 15.1 kcal/mol
  broken: C-H in CCCCC(C)C 101.3, Cl-H in hydrogen chloride (Cl) 103.0
  formed: C-Cl in CC(C)CCCCCl 85.1, H-H in hydrogen ([H][H]) 104.1

COc1ccc(O)[nH]1 + chloromethane (CCl) -> COc1cc(C)c(O)[nH]1 + hydrogen chloride (Cl): ΔH -9.0 kcal/mol
  broken: C-H in COc1ccc(O)[nH]1 119.6, C-Cl in chloromethane (CCl) 83.6
  formed: C-C in COc1cc(C)c(O)[nH]1 109.2, H-Cl in hydrogen chloride (Cl) 103.0

c1cc(C2CO2)no1 + water (O) -> Oc1ccon1 + ethylene oxide (C1CO1): ΔH 11.7 kcal/mol
  broken: C-C in c1cc(C2CO2)no1 114.3, O-H in water (O) 118.6
  formed: C-O in Oc1ccon1 117.3, C-H in ethylene oxide (C1CO1) 103.9